Electron affinities of radicals, computed (gas phase, 298.15 K, ±0.5 kcal/mol)

radical: anion; electron affinity (kcal/mol)
- CP(C)C1=N[N]N=C1: CP(C)c1cn[n-]n1; 78.1